Electron affinities of radicals (computed, isolated molecules, 298.15 K, ±1.8 kJ/mol)

{"radical": "[O]CN=CCCO", "anion": "[O-]CN=CCCO", "electron_affinity_kj_per_mol": 253}
{"radical": "[O]CCC=NCO", "anion": "[O-]CCC=NCO", "electron_affinity_kj_per_mol": 276}